Calculated enthalpies of isomers (isolated molecules, 298.15 K):

C13H13N (±3 kJ/mol):

isomer                  ΔH relative to the lowest isomer listed (kJ/mol)
c1ccc2c3c(ccc2c1)CCCN3  5
c1cnc2cc3c(cc2c1)CCCC3  0

C7H7N5O2S (±3 kJ/mol):

isomer                                  ΔH relative to the lowest isomer listed (kJ/mol)
CN(C[N+](=O)[O-])c1nnc2cscc2n1          373
O=[N+]([O-])c1nccn1CCc1cnns1            367
C#C[C@@](C)(C#N)c1n[nH]c(S(N)(=O)=O)n1  249
Cc1cnncc1S(=O)(=O)c1nc[nH]n1            202
CC(=O)Nc1snc2cnnc(NO)c12                178
O=S(=O)(Nc1ccccc1)c1nnn[nH]1            163
O=S(=O)(Nc1cnn[nH]1)c1ccncc1            142
O=S(=O)(Nc1c[nH]cn1)c1cccnn1            139
O=S(=O)(Nc1nn[nH]n1)c1ccccc1            137
O=C(CNc1ncns1)Nc1ccon1                  82
O=S(=O)(Nc1ncn[nH]1)c1cccnc1            51
CS(=O)(=O)c1ncc2nc(N)ncc2n1             0

C9H7F6N3O3S (±1.3 kJ/mol):

isomer                                             ΔH relative to the lowest isomer listed (kJ/mol)
NCS[C@@]1(C(F)(F)F)c2cnoc2[C@]1(OC(F)(F)F)C(N)=O   7
NCS[C@@]1(C(F)(F)F)c2cnoc2[C@@]1(OC(F)(F)F)C(N)=O  0